Conformers of C=C[C@@H](S)O/C=C/C(C)=O (calculated, isolated molecules, atoms numbered as in the SMILES, hydrogens last, ±0.4 kJ/mol)

conformer	shape	relative energy (kJ/mol)
1	C1-C2-C3-S4 -121°; C2-C3-S4-H15 43°; C2-C3-O5-C6 163°; C3-O5-C6-C7 2°; C6-C7-C8-C9 -177°	0.0
2	C1-C2-C3-S4 -120°; C2-C3-S4-H15 51°; C2-C3-O5-C6 167°; C3-O5-C6-C7 -179°; C6-C7-C8-C9 -180°	2.6
3	C1-C2-C3-S4 111°; C2-C3-S4-H15 42°; C2-C3-O5-C6 163°; C3-O5-C6-C7 1°; C6-C7-C8-C9 -179°	3.8
4	C1-C2-C3-S4 19°; C2-C3-S4-H15 48°; C2-C3-O5-C6 158°; C3-O5-C6-C7 2°; C6-C7-C8-C9 -177°	4.9
5	C1-C2-C3-S4 111°; C2-C3-S4-H15 54°; C2-C3-O5-C6 172°; C3-O5-C6-C7 -176°; C6-C7-C8-C9 1°	7.1